## Conformers (computed, isolated molecules, atoms numbered as in the SMILES, hydrogens last, ±0.4 kJ/mol)

### CSCC(=N)SC

conformer: shape, ΔE (kJ/mol)
- 1: C1-S2-C3-C4 -70°; S2-C3-C4-N5 -20°; C3-C4-S6-C7 176°, 0.00
- 2: C1-S2-C3-C4 -59°; S2-C3-C4-N5 108°; C3-C4-S6-C7 -178°, 7.37
- 3: C1-S2-C3-C4 -62°; S2-C3-C4-N5 97°; C3-C4-S6-C7 179°, 7.56
- 4: C1-S2-C3-C4 -164°; S2-C3-C4-N5 30°; C3-C4-S6-C7 -176°, 10.87

### CSCC(=N)c1ccc([N+](=O)[O-])cc1

- 1: C1-S2-C3-C4 73°; S2-C3-C4-N5 11°; C3-C4-C6-C7 167°; C8-C9-N10-O11 180°, 0.00
- 2: C1-S2-C3-C4 63°; S2-C3-C4-N5 -102°; C3-C4-C6-C7 -3°; C8-C9-N10-O11 -179°, 2.59
- 3: C1-S2-C3-C4 -68°; S2-C3-C4-N5 94°; C3-C4-C6-C7 36°; C8-C9-N10-O11 -179°, 5.72
- 4: C1-S2-C3-C4 -70°; S2-C3-C4-N5 107°; C3-C4-C6-C7 137°; C8-C9-N10-O11 179°, 6.33
- 5: C1-S2-C3-C4 -179°; S2-C3-C4-N5 0°; C3-C4-C6-C7 0°; C8-C9-N10-O11 180°, 10.13

### CSCC(=N)c1ccccc1

- 1: C1-S2-C3-C4 74°; S2-C3-C4-N5 10°; C3-C4-C6-C7 170°, 0.00
- 2: C1-S2-C3-C4 73°; S2-C3-C4-N5 12°; C3-C4-C6-C7 -14°, 0.08
- 3: C1-S2-C3-C4 -62°; S2-C3-C4-N5 103°; C3-C4-C6-C7 1°, 3.46
- 4: C1-S2-C3-C4 -180°; S2-C3-C4-N5 0°; C3-C4-C6-C7 179°, 10.46

### CSCC(C)=N

- 1: C1-S2-C3-C4 70°; S2-C3-C4-C5 76°, 0.00
- 2: C1-S2-C3-C4 -73°; S2-C3-C4-C5 170°, 0.92
- 3: C1-S2-C3-C4 -94°; S2-C3-C4-C5 62°, 10.52
- 4: C1-S2-C3-C4 180°; S2-C3-C4-C5 58°, 10.77
- 5: C1-S2-C3-C4 -180°; S2-C3-C4-C5 180°, 11.39

### C[Si](C)(C)C(=N)CCCO

- 1: C1-Si2-C5-N6 128°; Si2-C5-C7-C8 96°; C5-C7-C8-C9 54°; C7-C8-C9-O10 47°; C8-C9-O10-H27 -76°; hydrogen bond O10-H···N6 2.07 Å, 0.00
- 2: C1-Si2-C5-N6 4°; Si2-C5-C7-C8 -169°; C5-C7-C8-C9 -71°; C7-C8-C9-O10 88°; C8-C9-O10-H27 -40°; hydrogen bond O10-H···N6 1.87 Å, 2.22
- 3: C1-Si2-C5-N6 -158°; Si2-C5-C7-C8 69°; C5-C7-C8-C9 60°; C7-C8-C9-O10 59°; C8-C9-O10-H27 -177°, 12.10
- 4: C1-Si2-C5-N6 -8°; Si2-C5-C7-C8 -95°; C5-C7-C8-C9 179°; C7-C8-C9-O10 -179°; C8-C9-O10-H27 -62°, 15.50
- 5: C1-Si2-C5-N6 167°; Si2-C5-C7-C8 113°; C5-C7-C8-C9 -70°; C7-C8-C9-O10 57°; C8-C9-O10-H27 51°, 15.71

### C[Si](C)(C)C(=N)CS

- 1: C1-Si2-C5-N6 -122°; Si2-C5-C7-S8 178°; C5-C7-S8-H21 -71°, 0.00
- 2: C1-Si2-C5-N6 4°; Si2-C5-C7-S8 180°; C5-C7-S8-H21 -71°, 0.06
- 3: C1-Si2-C5-N6 -134°; Si2-C5-C7-S8 -87°; C5-C7-S8-H21 -59°, 0.64
- 4: C1-Si2-C5-N6 -160°; Si2-C5-C7-S8 65°; C5-C7-S8-H21 58°, 1.47
- 5: C1-Si2-C5-N6 87°; Si2-C5-C7-S8 65°; C5-C7-S8-H21 -151°, 5.93